## Electron affinities of radicals (computed, isolated molecules, 298.15 K, ±0.4 kcal/mol)

radical: anion, electron affinity (kcal/mol)
[O]N=CC1CO1: [O-]N=CC1CO1, 40.8
[O]N=CCCl: [O-]N=CCCl, 45.1